Electron affinities of radicals, computed (gas phase, 298.15 K, from a machine-learned potential, ±0.5 kcal/mol):

radical	anion	electron affinity (kcal/mol)
[O]CCOC(=O)C(O)C(F)(F)F	O=C(OCC[O-])C(O)C(F)(F)F	57.9
O=C(OCCO)[C](O)C(F)(F)F	O=C(OCCO)[C-](O)C(F)(F)F	56.6
[O]C(C(=O)OCCO)C(F)(F)F	O=C(OCCO)C([O-])C(F)(F)F	86.0
COC(=O)[CH]NC(=O)CC(C)=O	COC(=O)[CH-]NC(=O)CC(C)=O	42.5
COC(=O)C[N]C(=O)CC(C)=O	COC(=O)C[N-]C(=O)CC(C)=O	76.2
COC(=O)CNC(=O)[CH]C(C)=O	COC(=O)CNC(=O)[CH-]C(C)=O	65.5
[CH2]C(=O)CC(=O)NCC(=O)OC	[CH2-]C(=O)CC(=O)NCC(=O)OC	59.0
[CH2]C(=O)NC1CC(S)CO1	[CH2-]C(=O)NC1CC(S)CO1	43.6
CC(=O)[N]C1CC(S)CO1	CC(=O)[N-]C1CC(S)CO1	70.3
CC(=O)NC1CC([S])CO1	CC(=O)NC1CC([S-])CO1	65.4